Computed conformers of C[C@H](c1cccc2nnn(C(C)(C)C)c12)[C@@H]1COCS1 (isolated molecules, atoms numbered as in the SMILES, hydrogens last, ±0.1 kcal/mol)

| conformer | shape | ΔE (kcal/mol) |
| --- | --- | --- |
| 1 | C1-C2-C3-C4 -68°; N9-N10-C11-C12 2°; C1-C2-C16-C17 -72° | 0.00 |
| 2 | C1-C2-C3-C4 -69°; N9-N10-C11-C12 120°; C1-C2-C16-C17 -66° | 0.93 |
| 3 | C1-C2-C3-C4 -41°; N9-N10-C11-C12 -2°; C1-C2-C16-C17 50° | 1.67 |